Calculated bond dissociation enthalpy by substituent (isolated molecules, 298.15 K, ±2 kJ/mol)

substituent,molecule,product,bond dissociation enthalpy (kJ/mol)
mercapto,O=[N+]([O-])c1ccc2nc(S)[nH]c2c1,O=[N+]([O-])c1c[c]c2nc(S)[nH]c2c1 + [H],483
methylthio,CSc1nc2ccc([N+](=O)[O-])cc2[nH]1,CSc1nc2[c]cc([N+](=O)[O-])cc2[nH]1 + [H],482
dimethylamino,CN(C)c1nc2ccc([N+](=O)[O-])cc2[nH]1,CN(C)c1nc2[c]cc([N+](=O)[O-])cc2[nH]1 + [H],482
hydroxy,O=[N+]([O-])c1ccc2nc(O)[nH]c2c1,O=[N+]([O-])c1c[c]c2nc(O)[nH]c2c1 + [H],483
methylsulfonyl,CS(=O)(=O)c1nc2ccc([N+](=O)[O-])cc2[nH]1,CS(=O)(=O)c1nc2[c]cc([N+](=O)[O-])cc2[nH]1 + [H],484
aminomethyl,NCc1nc2ccc([N+](=O)[O-])cc2[nH]1,NCc1nc2[c]cc([N+](=O)[O-])cc2[nH]1 + [H],482
H,O=[N+]([O-])c1ccc2nc[nH]c2c1,O=[N+]([O-])c1c[c]c2nc[nH]c2c1 + [H],483
nitro,O=[N+]([O-])c1ccc2nc([N+](=O)[O-])[nH]c2c1,O=[N+]([O-])c1c[c]c2nc([N+](=O)[O-])[nH]c2c1 + [H],486
cyclopropyl,O=[N+]([O-])c1ccc2nc(C3CC3)[nH]c2c1,O=[N+]([O-])c1c[c]c2nc(C3CC3)[nH]c2c1 + [H],482
ethynyl,C#Cc1nc2ccc([N+](=O)[O-])cc2[nH]1,C#Cc1nc2[c]cc([N+](=O)[O-])cc2[nH]1 + [H],483
methyl,Cc1nc2ccc([N+](=O)[O-])cc2[nH]1,Cc1nc2[c]cc([N+](=O)[O-])cc2[nH]1 + [H],482
ethyl,CCc1nc2ccc([N+](=O)[O-])cc2[nH]1,CCc1nc2[c]cc([N+](=O)[O-])cc2[nH]1 + [H],482
trifluoromethyl,O=[N+]([O-])c1ccc2nc(C(F)(F)F)[nH]c2c1,O=[N+]([O-])c1c[c]c2nc(C(F)(F)F)[nH]c2c1 + [H],484
fluoro,O=[N+]([O-])c1ccc2nc(F)[nH]c2c1,O=[N+]([O-])c1c[c]c2nc(F)[nH]c2c1 + [H],484
hydroxymethyl,O=[N+]([O-])c1ccc2nc(CO)[nH]c2c1,O=[N+]([O-])c1c[c]c2nc(CO)[nH]c2c1 + [H],482
chloro,O=[N+]([O-])c1ccc2nc(Cl)[nH]c2c1,O=[N+]([O-])c1c[c]c2nc(Cl)[nH]c2c1 + [H],484
isopropyl,CC(C)c1nc2ccc([N+](=O)[O-])cc2[nH]1,CC(C)c1nc2[c]cc([N+](=O)[O-])cc2[nH]1 + [H],482
methoxycarbonyl,COC(=O)c1nc2ccc([N+](=O)[O-])cc2[nH]1,COC(=O)c1nc2[c]cc([N+](=O)[O-])cc2[nH]1 + [H],484
carbamoyl,NC(=O)c1nc2ccc([N+](=O)[O-])cc2[nH]1,NC(=O)c1nc2[c]cc([N+](=O)[O-])cc2[nH]1 + [H],483
formyl,O=Cc1nc2ccc([N+](=O)[O-])cc2[nH]1,O=Cc1nc2[c]cc([N+](=O)[O-])cc2[nH]1 + [H],484
acetamido,CC(=O)Nc1nc2ccc([N+](=O)[O-])cc2[nH]1,CC(=O)Nc1nc2[c]cc([N+](=O)[O-])cc2[nH]1 + [H],482
cyano,N#Cc1nc2ccc([N+](=O)[O-])cc2[nH]1,N#Cc1nc2[c]cc([N+](=O)[O-])cc2[nH]1 + [H],485
amino,Nc1nc2ccc([N+](=O)[O-])cc2[nH]1,Nc1nc2[c]cc([N+](=O)[O-])cc2[nH]1 + [H],482
acetyl,CC(=O)c1nc2ccc([N+](=O)[O-])cc2[nH]1,CC(=O)c1nc2[c]cc([N+](=O)[O-])cc2[nH]1 + [H],483
carboxy,O=C(O)c1nc2ccc([N+](=O)[O-])cc2[nH]1,O=C(O)c1nc2[c]cc([N+](=O)[O-])cc2[nH]1 + [H],484
phenyl,O=[N+]([O-])c1ccc2nc(-c3ccccc3)[nH]c2c1,O=[N+]([O-])c1c[c]c2nc(-c3ccccc3)[nH]c2c1 + [H],482
methoxy,COc1nc2ccc([N+](=O)[O-])cc2[nH]1,COc1nc2[c]cc([N+](=O)[O-])cc2[nH]1 + [H],482
acetoxy,CC(=O)Oc1nc2ccc([N+](=O)[O-])cc2[nH]1,CC(=O)Oc1nc2[c]cc([N+](=O)[O-])cc2[nH]1 + [H],483
tert-butyl,CC(C)(C)c1nc2ccc([N+](=O)[O-])cc2[nH]1,CC(C)(C)c1nc2[c]cc([N+](=O)[O-])cc2[nH]1 + [H],482
vinyl,C=Cc1nc2ccc([N+](=O)[O-])cc2[nH]1,C=Cc1nc2[c]cc([N+](=O)[O-])cc2[nH]1 + [H],483
bromo,O=[N+]([O-])c1ccc2nc(Br)[nH]c2c1,O=[N+]([O-])c1c[c]c2nc(Br)[nH]c2c1 + [H],484